Computed torsional energies of CSCC(=O)F (isolated molecules, the rest relaxed at each angle, atoms numbered as in the SMILES, hydrogens last, from a machine-learned potential, ±0.4 kJ/mol)

S2-C3-C4-O5 angle (degrees): energy (kJ/mol)
0: 2
30: 4
60: 5
90: 0
120: 2
150: 7
180: 10
210: 7
240: 2
270: 0
300: 5
330: 4